Vibrations of CC(C)C[C@H](Cl)Oc1ccccc1, C11H15ClO, calculated (gas phase, harmonic)

Frequencies (harmonic, cm-1): 30, 45, 55, 96, 143, 152, 226, 235, 249, 273, 297, 337, 402, 419, 432, 471, 494, 517, 620, 624, 702, 744, 765, 809, 835, 843, 900, 906, 934, 975, 980, 980, 999, 1014, 1027, 1050, 1103, 1132, 1166, 1171, 1177, 1197, 1204, 1254, 1269, 1294, 1330, 1335, 1360, 1376, 1388, 1408, 1414, 1425, 1478, 1492, 1495, 1502, 1512, 1519, 1532, 1640, 1651, 3026, 3029, 3045, 3053, 3088, 3099, 3104, 3107, 3112, 3115, 3186, 3193, 3205, 3213, 3222
Zero-point energy: 623.3 kJ/mol
Entropy at 298.15 K (vibrations below 60 cm^-1 counted as 60): 479.2 J/(mol K)
Rotational constants (GHz): 1.066, 0.403, 0.332